# Calculated conformers (gas phase, atoms numbered as in the SMILES, hydrogens last, from a machine-learned potential, ±0.4 kJ/mol)

## CS(=O)(=O)/C=C/C=C/C=C/C(F)(F)F

| conformer | shape | energy above the lowest (kJ/mol) |
| --- | --- | --- |
| 1 | C1-S2-C5-C6 114°; C5-C6-C7-C8 -180°; C7-C8-C9-C10 -180°; C9-C10-C11-F12 121° | 0.0 |
| 2 | C1-S2-C5-C6 115°; C5-C6-C7-C8 -27°; C7-C8-C9-C10 180°; C9-C10-C11-F12 -122° | 12.1 |
| 3 | C1-S2-C5-C6 115°; C5-C6-C7-C8 -179°; C7-C8-C9-C10 -28°; C9-C10-C11-F12 -121° | 12.4 |
| 4 | C1-S2-C5-C6 -113°; C5-C6-C7-C8 -179°; C7-C8-C9-C10 -28°; C9-C10-C11-F12 2° | 12.6 |

## CS(=O)(=O)/C=C/C=C/C=C\C(F)(F)F

| conformer | shape | energy above the lowest (kJ/mol) |
| --- | --- | --- |
| 1 | C1-S2-C5-C6 -112°; C5-C6-C7-C8 -179°; C7-C8-C9-C10 -179°; C9-C10-C11-F12 126° | 0.0 |
| 2 | C1-S2-C5-C6 114°; C5-C6-C7-C8 -180°; C7-C8-C9-C10 -180°; C9-C10-C11-F12 5° | 0.0 |
| 3 | C1-S2-C5-C6 -113°; C5-C6-C7-C8 -24°; C7-C8-C9-C10 -180°; C9-C10-C11-F12 -117° | 11.7 |
| 4 | C1-S2-C5-C6 -114°; C5-C6-C7-C8 179°; C7-C8-C9-C10 -39°; C9-C10-C11-F12 -39° | 13.7 |

## CS(=O)(=O)/C=C/C=C\C=C/C(F)(F)F

| conformer | shape | energy above the lowest (kJ/mol) |
| --- | --- | --- |
| 1 | C1-S2-C5-C6 -114°; C5-C6-C7-C8 -180°; C7-C8-C9-C10 178°; C9-C10-C11-F12 -179° | 0.0 |
| 2 | C1-S2-C5-C6 -114°; C5-C6-C7-C8 -180°; C7-C8-C9-C10 177°; C9-C10-C11-F12 -123° | 2.7 |

## CCOc1c(C)cnc(C)c1COCC(=O)c1ccccc1

| conformer | shape | energy above the lowest (kJ/mol) |
| --- | --- | --- |
| 1 | C1-C2-O3-C4 -179°; C2-O3-C4-C5 -85°; C9-C11-C12-O13 -82°; C11-C12-O13-C14 -64°; C12-O13-C14-C15 -70° | 0.0 |
| 2 | C1-C2-O3-C4 -179°; C2-O3-C4-C5 -99°; C9-C11-C12-O13 78°; C11-C12-O13-C14 -173°; C12-O13-C14-C15 -76° | 3.2 |
| 3 | C1-C2-O3-C4 -177°; C2-O3-C4-C5 -84°; C9-C11-C12-O13 -85°; C11-C12-O13-C14 -153°; C12-O13-C14-C15 71° | 7.4 |
| 4 | C1-C2-O3-C4 171°; C2-O3-C4-C5 80°; C9-C11-C12-O13 -112°; C11-C12-O13-C14 73°; C12-O13-C14-C15 70° | 9.3 |
| 5 | C1-C2-O3-C4 -79°; C2-O3-C4-C5 -70°; C9-C11-C12-O13 -89°; C11-C12-O13-C14 -176°; C12-O13-C14-C15 63° | 9.5 |

## C=C[C@](N)(SC)[C@H]1COC[C@H]([P@](CC(=O)OC)C[C@@H](F)CO)[C@H]1O

| conformer | shape | energy above the lowest (kJ/mol) |
| --- | --- | --- |
| 1 | C1-C2-C3-N4 151°; C2-C3-N4-H28 -51°; C2-C3-S5-C6 63°; C2-C3-C7-C8 -175°; C10-C11-P12-C13 153°; C3 on C7 equatorial; P12 on C11 axial; O24 on C23 axial; hydrogen bond O24-H···N4 1.92 Å | 0.0 |
| 2 | C1-C2-C3-N4 -2°; C2-C3-N4-H28 180°; C2-C3-S5-C6 -37°; C2-C3-C7-C8 -52°; C10-C11-P12-C13 73°; C3 on C7 equatorial; P12 on C11 axial; O24 on C23 axial | 14.6 |
| 3 | C1-C2-C3-N4 5°; C2-C3-N4-H28 55°; C2-C3-S5-C6 71°; C2-C3-C7-C8 66°; C10-C11-P12-C13 169°; C3 on C7 axial; P12 on C11 equatorial; O24 on C23 equatorial; hydrogen bond O24-H···N4 1.91 Å | 20.6 |
| 4 | C1-C2-C3-N4 -2°; C2-C3-N4-H28 -60°; C2-C3-S5-C6 -38°; C2-C3-C7-C8 58°; C10-C11-P12-C13 -110°; C3 on C7 axial; P12 on C11 equatorial; O24 on C23 equatorial; hydrogen bond O22-H···O15 1.88 Å; hydrogen bond O24-H···N4 1.91 Å | 24.0 |
| 5 | C1-C2-C3-N4 -3°; C2-C3-N4-H28 69°; C2-C3-S5-C6 179°; C2-C3-C7-C8 -46°; C10-C11-P12-C13 -90° | 28.1 |

## COC/C=C/C(=O)OCc1ccc(F)cc1

| conformer | shape | energy above the lowest (kJ/mol) |
| --- | --- | --- |
| 1 | C1-O2-C3-C4 -81°; O2-C3-C4-C5 -10°; C4-C5-C6-O7 -2°; C5-C6-O8-C9 179°; C6-O8-C9-C10 -86° | 0.0 |
| 2 | C1-O2-C3-C4 -180°; O2-C3-C4-C5 -1°; C4-C5-C6-O7 -2°; C5-C6-O8-C9 179°; C6-O8-C9-C10 179° | 0.3 |
| 3 | C1-O2-C3-C4 176°; O2-C3-C4-C5 132°; C4-C5-C6-O7 -1°; C5-C6-O8-C9 180°; C6-O8-C9-C10 -87° | 2.3 |
| 4 | C1-O2-C3-C4 70°; O2-C3-C4-C5 -123°; C4-C5-C6-O7 -174°; C5-C6-O8-C9 -176°; C6-O8-C9-C10 84° | 3.0 |
| 5 | C1-O2-C3-C4 -177°; O2-C3-C4-C5 -133°; C4-C5-C6-O7 177°; C5-C6-O8-C9 178°; C6-O8-C9-C10 -84° | 3.8 |